# Reaction enthalpies from bond strengths, calculated (gas phase, 298.15 K, bond dissociation enthalpies in kJ/mol, machine-learned potential, ±2 kJ/mol)

COc1ccccc1OC(C)=O + S (hydrogen sulfide) -> CC(=O)Oc1ccccc1S + CO (methanol); broken C-O in COc1ccccc1OC(C)=O 426.8, S-H in S (hydrogen sulfide) 380.5; formed C-S in CC(=O)Oc1ccccc1S 373.8, O-H in CO (methanol) 438.1; ΔH 807.3 - 811.9 = -4.6 kJ/mol